## Enthalpies of isomers of C15H14O2S (computed, gas phase, 298.15 K, ±1.2 kJ/mol)

{"isomer": "O=C1OC[C@@H](c2cccs2)[C@@H]1Cc1ccccc1", "delta_h_relative_to_the_lowest_isomer_listed_kj_per_mol": 0.0}
{"isomer": "O=C1OC[C@@H](c2cccs2)[C@H]1Cc1ccccc1", "delta_h_relative_to_the_lowest_isomer_listed_kj_per_mol": 6.9}